**Proton affinities, computed (isolated molecules, 298.15 K, machine-learned potential, ±0.03 eV)**

OB(O)C(=Cc1cccs1)C1CC1:

| ion formed | atom | proton affinity (eV) |
| --- | --- | --- |
| OB([OH2+])C(=Cc1cccs1)C1CC1 | O | 8.355 |

CC(C)(C)CC(N)(N)O:

| ion formed | atom | proton affinity (eV) |
| --- | --- | --- |
| CC(C)(C)CC(N)([NH3+])O | N | 9.627 |

O=C(O)N(c1cccnc1)c1ccccn1:

| ion formed | atom | proton affinity (eV) |
| --- | --- | --- |
| O=C(O)N(c1cccnc1)c1cccc[nH+]1 | N | 9.872 |
| O=C(O)N(c1ccc[nH+]c1)c1ccccn1 | N | 9.783 |

CSCNS(=O)(=O)c1cccc(SC)c1:

| ion formed | atom | proton affinity (eV) |
| --- | --- | --- |
| CSCNS(=O)(=[OH+])c1cccc(SC)c1 | O | 8.814 |
| CSc1cccc(S(=O)(=O)NC[SH+]C)c1 | S | 8.762 |
| CSCNS(=O)(=O)c1cccc([SH+]C)c1 | S | 8.478 |